Computed interaction energies (isolated molecules, molecules kept rigid in the shapes that they have in contact, zero with the same shapes far apart, from a machine-learned potential, ±0.4 kJ/mol)

chloride, [Cl-] and carbon dioxide, O=C=O, Cl···C

distance (Å)  energy (kJ/mol)
2.52          -23
2.72          -34
2.92          -37
3.12          -35
3.32          -32
3.62          -27
3.92          -21
4.42          -15
4.92          -11
5.92          -6
6.92          -4
8.92          -2

NC[C@@H]1CO1 and ethane, CC, O···C

distance (Å)  energy (kJ/mol)
2.93          -4
3.13          -8
3.33          -9
3.53          -8
3.73          -7
4.03          -6
4.33          -4
4.83          -2
5.33          -1
6.33          -1
7.33          0
9.33          0

ammonium, [NH4+] and fluorobenzene, Fc1ccccc1, H···C

distance (Å)  energy (kJ/mol)
1.82          -43
2.02          -62
2.22          -67
2.42          -64
2.62          -58
2.92          -48
3.22          -39
3.72          -27
4.22          -20
5.22          -11
6.22          -6
8.22          -3

O[C@@H](Cl)CCl and toluene, Cc1ccccc1, C···C

distance (Å)  energy (kJ/mol)
3.15          -12
3.35          -21
3.55          -23
3.75          -22
3.95          -19
4.25          -15
4.55          -12
5.05          -7
5.55          -5
6.55          -2
7.55          -1
9.55          0

methylamine, CN and methane, C, C···C

distance (Å)  energy (kJ/mol)
3.31          -1
3.51          -4
3.71          -5
3.91          -5
4.11          -4
4.41          -3
4.71          -2
5.21          -1
5.71          -1
6.71          0
7.71          0
9.71          0

O=CC(F)(F)F and hydrogen fluoride, F, O···H

distance (Å)  energy (kJ/mol)
1.40          0
1.60          -22
1.80          -26
2.00          -24
2.20          -20
2.50          -14
2.80          -10
3.30          -5
3.80          -3
4.80          -1
5.80          0
7.80          0